# Torsional profiles of c1coc(-c2cnco2)c1, calculated (isolated molecules, the rest relaxed at each angle, atoms numbered as in the SMILES, hydrogens last, ±0.004 eV)

| O3-C4-C5-C6 angle (degrees) | torsional energy (eV) |
| --- | --- |
| -120 | 0.102 |
| -60 | 0.127 |
| 0 | 0.000 |
| 60 | 0.127 |
| 120 | 0.102 |
| 180 | 0.068 |